Calculated conformers of CC(=O)CCC[N+](C)(C)[O-] (isolated molecules, atoms numbered as in the SMILES, hydrogens last, from a machine-learned potential, ±0.4 kJ/mol):

{"conformer": "1", "shape": "C1-C2-C4-C5 149°; C2-C4-C5-C6 -88°; C4-C5-C6-N7 62°; C5-C6-N7-C8 62°", "energy_above_the_lowest_kj_per_mol": 0.0}
{"conformer": "2", "shape": "C1-C2-C4-C5 -150°; C2-C4-C5-C6 51°; C4-C5-C6-N7 56°; C5-C6-N7-C8 57°", "energy_above_the_lowest_kj_per_mol": 4.9}
{"conformer": "3", "shape": "C1-C2-C4-C5 180°; C2-C4-C5-C6 70°; C4-C5-C6-N7 166°; C5-C6-N7-C8 -177°", "energy_above_the_lowest_kj_per_mol": 12.5}
{"conformer": "4", "shape": "C1-C2-C4-C5 -178°; C2-C4-C5-C6 -177°; C4-C5-C6-N7 -68°; C5-C6-N7-C8 -178°", "energy_above_the_lowest_kj_per_mol": 15.6}